Computed forces (±0.009 eV/Å), one bond to hydrogen stretched or pressed. Atoms in the order of the SMILES, hydrogens last

molecule,bond,relaxed length (Å),length (Å),"force on H, away from its neighbour (eV/Å)",energy above the relaxed shape (eV)
C/C([SiH3])=C/CF,C5–H14,1.091,1.419,-4.318,0.966